## Conformers of O=C(O)[C@@H](CBr)[C@@H]1CO1, computed (gas phase, atoms numbered as in the SMILES, hydrogens last, from a machine-learned potential, ±0.004 eV)

{"conformer": "1", "shape": "O1-C2-O3-H10 -174°; O1-C2-C4-C5 6°; C2-C4-C5-Br6 -174°; C2-C4-C7-C8 132°; hydrogen bond O3-H···O9 1.89 Å", "relative_energy_ev": 0.000}
{"conformer": "2", "shape": "O1-C2-O3-H10 -1°; O1-C2-C4-C5 -63°; C2-C4-C5-Br6 -176°; C2-C4-C7-C8 142°", "relative_energy_ev": 0.019}
{"conformer": "3", "shape": "O1-C2-O3-H10 0°; O1-C2-C4-C5 -29°; C2-C4-C5-Br6 -73°; C2-C4-C7-C8 -91°", "relative_energy_ev": 0.024}
{"conformer": "4", "shape": "O1-C2-O3-H10 1°; O1-C2-C4-C5 -125°; C2-C4-C5-Br6 62°; C2-C4-C7-C8 154°", "relative_energy_ev": 0.032}
{"conformer": "5", "shape": "O1-C2-O3-H10 2°; O1-C2-C4-C5 163°; C2-C4-C5-Br6 -169°; C2-C4-C7-C8 32°", "relative_energy_ev": 0.036}